## Reaction thermochemistry (computed, isolated molecules, 298.15 K, from a machine-learned potential, ±3 kJ/mol)

| reaction | heat of reaction (kJ/mol) |
| --- | --- |
| CC(C)(C)c1nccc([N+](=O)[O-])n1 + nitric acid (O[N+](=O)[O-]) = CC(C)(C)c1nc([N+](=O)[O-])cc([N+](=O)[O-])n1 + water (O) | -103.1 |
| CC(C)(C)c1nccc([N+](=O)[O-])n1 + nitric acid (O[N+](=O)[O-]) = CC(C)(C)c1ncc([N+](=O)[O-])c([N+](=O)[O-])n1 + water (O) | -76.5 |
| CC(C)(C)c1nccc([N+](=O)[O-])n1 + methane (C) = ethane (CC) + CC(C)c1nccc([N+](=O)[O-])n1 | 17.9 |
| CC(C)(C)c1nccc([N+](=O)[O-])n1 + chlorine (ClCl) = CC(C)(C)c1nc(Cl)cc([N+](=O)[O-])n1 + hydrogen chloride (Cl) | -124.9 |
| CC(C)(C)c1nccc([N+](=O)[O-])n1 + chlorine (ClCl) = CC(C)(CCl)c1nccc([N+](=O)[O-])n1 + hydrogen chloride (Cl) | -122.0 |
| CC(C)(C)c1nccc([N+](=O)[O-])n1 + 3 hydrogen ([H][H]) = CC(C)(C)c1nccc(N)n1 + 2 water (O) | -509.6 |
| CC(C)(C)c1nccc([N+](=O)[O-])n1 + chlorine (ClCl) = CC(C)(C)c1ncc(Cl)c([N+](=O)[O-])n1 + hydrogen chloride (Cl) | -95.4 |
| CC(C)c1ccnc(C=O)n1 + hydrogen peroxide (OO) = CC(C)c1ccnc(C(=O)O)n1 + water (O) | -366.4 |
| CC(C)c1ccnc(C=O)n1 + methane (C) = formaldehyde (C=O) + Cc1nccc(C(C)C)n1 | 22.7 |
| CC(C)c1ccnc(C=O)n1 + hydrogen ([H][H]) = CC(C)c1ccnc(CO)n1 | -95.0 |
| CC(C)c1ccnc(C=O)n1 + chlorine (ClCl) = CC(C)c1nc(C=O)ncc1Cl + hydrogen chloride (Cl) | -116.0 |
| CC(C)c1ccnc(C=O)n1 + nitric acid (O[N+](=O)[O-]) = CC(C)c1cc([N+](=O)[O-])nc(C=O)n1 + water (O) | -110.5 |
| CC(C)c1ccnc(C=O)n1 + nitric acid (O[N+](=O)[O-]) = CC(C)c1nc(C=O)ncc1[N+](=O)[O-] + water (O) | -97.9 |
| CC(C)c1ccnc(C=O)n1 + chlorine (ClCl) = CC(CCl)c1ccnc(C=O)n1 + hydrogen chloride (Cl) | -122.5 |
| CC(C)c1ccnc(CN)n1 + chlorine (ClCl) = CC(CCl)c1ccnc(CN)n1 + hydrogen chloride (Cl) | -121.0 |
| CC(C)c1ccnc(CN)n1 + nitric acid (O[N+](=O)[O-]) = CC(C)c1cc([N+](=O)[O-])nc(CN)n1 + water (O) | -116.4 |
| CC(C)c1ccnc(CN)n1 + chlorine (ClCl) = CC(C)c1nc(CN)ncc1Cl + hydrogen chloride (Cl) | -115.0 |
| CC(C)c1ccnc(CN)n1 + nitric acid (O[N+](=O)[O-]) = CC(C)c1nc(CN)ncc1[N+](=O)[O-] + water (O) | -102.9 |
| CC(C)c1ccnc(CN)n1 + methane (C) = methylamine (CN) + Cc1nccc(C(C)C)n1 | 17.8 |
| CC(C)c1ccnc(CN)n1 + chlorine (ClCl) = CC(C)(Cl)c1ccnc(CN)n1 + hydrogen chloride (Cl) | -130.2 |
| CC(C)c1ccnc(CN)n1 + chlorine (ClCl) = CC(C)c1cc(Cl)nc(CN)n1 + hydrogen chloride (Cl) | -131.2 |
| CC(C)c1ccnc(CN)n1 + methane (C) = ethane (CC) + CCc1ccnc(CN)n1 | 17.9 |
| CC(C)c1ccnc(Cc2ccccc2)n1 + chlorine (ClCl) = CC(C)c1ccnc(Cc2ccccc2Cl)n1 + hydrogen chloride (Cl) | -125.4 |
| CC(C)c1ccnc(Cc2ccccc2)n1 + chlorine (ClCl) = CC(CCl)c1ccnc(Cc2ccccc2)n1 + hydrogen chloride (Cl) | -121.0 |
| CC(C)c1ccnc(Cc2ccccc2)n1 + chlorine (ClCl) = CC(C)c1ccnc(C(Cl)c2ccccc2)n1 + hydrogen chloride (Cl) | -113.1 |
| CC(C)c1ccnc(Cc2ccccc2)n1 + nitric acid (O[N+](=O)[O-]) = CC(C)c1ccnc(Cc2ccc([N+](=O)[O-])cc2)n1 + water (O) | -131.1 |
| CC(C)c1ccnc(Cc2ccccc2)n1 + nitric acid (O[N+](=O)[O-]) = CC(C)c1ccnc(Cc2cccc([N+](=O)[O-])c2)n1 + water (O) | -131.7 |
| CC(C)c1ccnc(Cc2ccccc2)n1 + methane (C) = toluene (Cc1ccccc1) + Cc1nccc(C(C)C)n1 | 11.5 |
| CC(C)c1ccnc(Cc2ccccc2)n1 + chlorine (ClCl) = CC(C)c1cc(Cl)nc(Cc2ccccc2)n1 + hydrogen chloride (Cl) | -131.1 |
| CC(C)c1ccncn1 + chlorine (ClCl) = CC(C)c1cc(Cl)ncn1 + hydrogen chloride (Cl) | -129.8 |
| CC(C)c1ccncn1 + nitric acid (O[N+](=O)[O-]) = CC(C)c1ccnc([N+](=O)[O-])n1 + water (O) | -105.6 |
| CC(C)c1ccncn1 + nitric acid (O[N+](=O)[O-]) = CC(C)c1ncncc1[N+](=O)[O-] + water (O) | -101.5 |
| CC(C)c1ccncn1 + chlorine (ClCl) = CC(C)c1ccnc(Cl)n1 + hydrogen chloride (Cl) | -126.6 |
| CC(C)c1ccncn1 + chlorine (ClCl) = CC(CCl)c1ccncn1 + hydrogen chloride (Cl) | -120.7 |
| CC(C)c1ccncn1 + methane (C) = ethane (CC) + CCc1ccncn1 | 17.9 |
| CC(C)c1ccncn1 + chlorine (ClCl) = CC(C)(Cl)c1ccncn1 + hydrogen chloride (Cl) | -130.0 |
| CC(C)c1nccc(-c2ccccc2)n1 + chlorine (ClCl) = CC(CCl)c1nccc(-c2ccccc2)n1 + hydrogen chloride (Cl) | -122.2 |
| CC(C)c1nccc(-c2ccccc2)n1 + chlorine (ClCl) = CC(C)c1nccc(-c2cccc(Cl)c2)n1 + hydrogen chloride (Cl) | -122.6 |
| CC(C)c1nccc(-c2ccccc2)n1 + nitric acid (O[N+](=O)[O-]) = CC(C)c1nccc(-c2ccc([N+](=O)[O-])cc2)n1 + water (O) | -125.9 |
| CC(C)c1nccc(-c2ccccc2)n1 + chlorine (ClCl) = CC(C)(Cl)c1nccc(-c2ccccc2)n1 + hydrogen chloride (Cl) | -127.5 |
| CC(C)c1nccc(-c2ccccc2)n1 + methane (C) = ethane (CC) + CCc1nccc(-c2ccccc2)n1 | 17.6 |
| CC(C)c1nccc(-c2ccccc2)n1 + nitric acid (O[N+](=O)[O-]) = CC(C)c1nccc(-c2cccc([N+](=O)[O-])c2)n1 + water (O) | -127.0 |
| CC(C)c1nccc(-c2ccccc2)n1 + chlorine (ClCl) = CC(C)c1nccc(-c2ccc(Cl)cc2)n1 + hydrogen chloride (Cl) | -123.3 |
| CC(C)c1nccc(-c2ccccc2)n1 + methane (C) = propane (CCC) + Cc1nccc(-c2ccccc2)n1 | 17.5 |